Computed acidities of CC#CCN(C=O)CS (isolated molecules, 298.15 K, from a machine-learned potential, ±2 kJ/mol)

ion formed: atom; deprotonation enthalpy (kJ/mol)
- CC#CCN(C=O)C[S-]: S; 1426.3